Computed reaction enthalpies from bond strengths (isolated molecules, 298.15 K, bond dissociation enthalpies in kJ/mol, from a machine-learned potential, ±2 kJ/mol):

FCc1ccccc1 + CCl -> CF + ClCc1ccccc1; broken F-C in FCc1ccccc1 414, C-Cl in CCl 350; formed F-C in CF 461, C-Cl in ClCc1ccccc1 300; ΔH 764 - 761 = 3 kJ/mol